## Computed hydrolysis of the C(=O)-N bond with O by substituent (isolated molecules, 298.15 K, machine-learned potential, ±0.7 kcal/mol)

| substituent | molecule | product | reaction enthalpy (kcal/mol) |
| --- | --- | --- | --- |
| chloro | COP(=O)(OC)OCC(=O)NCCl | COP(=O)(OC)OCC(=O)O + NCCl | 3.3 |
| bromo | COP(=O)(OC)OCC(=O)NCBr | COP(=O)(OC)OCC(=O)O + NCBr | 5.8 |
| trifluoromethyl | COP(=O)(OC)OCC(=O)NCC(F)(F)F | COP(=O)(OC)OCC(=O)O + NCC(F)(F)F | 7.4 |
| nitro | COP(=O)(OC)OCC(=O)NC[N+](=O)[O-] | COP(=O)(OC)OCC(=O)O + NC[N+](=O)[O-] | 7.5 |
| methoxycarbonyl | COC(=O)CNC(=O)COP(=O)(OC)OC | COC(=O)CN + COP(=O)(OC)OCC(=O)O | 7.6 |
| amino | COP(=O)(OC)OCC(=O)NCN | COP(=O)(OC)OCC(=O)O + NCN | 9.5 |
| H | CNC(=O)COP(=O)(OC)OC | CN + COP(=O)(OC)OCC(=O)O | 9.7 |
| methyl | CCNC(=O)COP(=O)(OC)OC | CCN + COP(=O)(OC)OCC(=O)O | 9.8 |